Conformers (calculated, isolated molecules, atoms numbered as in the SMILES, hydrogens last, from a machine-learned potential, ±0.4 kJ/mol):

**CO/C=N\Cc1ccc(C)cc1**

conformer: shape, relative energy (kJ/mol)
- 1: C1-O2-C3-N4 -179°; C3-N4-C5-C6 176°; N4-C5-C6-C7 179°, 0.00
- 2: C1-O2-C3-N4 -180°; C3-N4-C5-C6 -87°; N4-C5-C6-C7 105°, 0.61
- 3: C1-O2-C3-N4 -179°; C3-N4-C5-C6 86°; N4-C5-C6-C7 69°, 0.83

**COC/C=N\CB(O)O**

- 1: C1-O2-C3-C4 -178°; O2-C3-C4-N5 180°; C4-N5-C6-B7 177°; N5-C6-B7-O8 -178°; C6-B7-O8-H18 180°; hydrogen bond O9-H···N5 2.13 Å, 0.00
- 2: C1-O2-C3-C4 -76°; O2-C3-C4-N5 171°; C4-N5-C6-B7 171°; N5-C6-B7-O8 3°; C6-B7-O8-H18 -1°; hydrogen bond O8-H···N5 2.13 Å, 3.57
- 3: C1-O2-C3-C4 -172°; O2-C3-C4-N5 59°; C4-N5-C6-B7 -93°; N5-C6-B7-O8 165°; C6-B7-O8-H18 177°, 7.28

**COC/C=N\CBr**

- 1: C1-O2-C3-C4 -178°; O2-C3-C4-N5 -157°; C4-N5-C6-Br7 -69°, 0.00
- 2: C1-O2-C3-C4 73°; O2-C3-C4-N5 -150°; C4-N5-C6-Br7 82°, 3.56
- 3: C1-O2-C3-C4 -180°; O2-C3-C4-N5 74°; C4-N5-C6-Br7 89°, 7.92
- 4: C1-O2-C3-C4 68°; O2-C3-C4-N5 48°; C4-N5-C6-Br7 -109°, 7.97

**COC/C=N/CC#N**

- 1: C1-O2-C3-C4 -178°; O2-C3-C4-N5 -143°; C4-N5-C6-C7 119°, 0.00
- 2: C1-O2-C3-C4 -72°; O2-C3-C4-N5 131°; C4-N5-C6-C7 121°, 0.39
- 3: C1-O2-C3-C4 179°; O2-C3-C4-N5 148°; C4-N5-C6-C7 125°, 0.75
- 4: C1-O2-C3-C4 -178°; O2-C3-C4-N5 -143°; C4-N5-C6-C7 -121°, 0.84
- 5: C1-O2-C3-C4 73°; O2-C3-C4-N5 -130°; C4-N5-C6-C7 120°, 1.36

**COC/C=N/CC(C)=O**

- 1: C1-O2-C3-C4 71°; O2-C3-C4-N5 -133°; C4-N5-C6-C7 -127°; N5-C6-C7-C8 -30°, 0.00
- 2: C1-O2-C3-C4 -71°; O2-C3-C4-N5 132°; C4-N5-C6-C7 126°; N5-C6-C7-C8 34°, 0.10
- 3: C1-O2-C3-C4 70°; O2-C3-C4-N5 -128°; C4-N5-C6-C7 -87°; N5-C6-C7-C8 -157°, 1.10

**COC/C=N\CC(C)=O**

- 1: C1-O2-C3-C4 -179°; O2-C3-C4-N5 178°; C4-N5-C6-C7 -94°; N5-C6-C7-C8 -66°, 0.00
- 2: C1-O2-C3-C4 -170°; O2-C3-C4-N5 27°; C4-N5-C6-C7 54°; N5-C6-C7-C8 -172°, 0.66
- 3: C1-O2-C3-C4 -73°; O2-C3-C4-N5 155°; C4-N5-C6-C7 -80°; N5-C6-C7-C8 -157°, 1.87
- 4: C1-O2-C3-C4 -74°; O2-C3-C4-N5 157°; C4-N5-C6-C7 81°; N5-C6-C7-C8 73°, 4.15